Calculated bond lengths and angles (isolated molecules, atoms numbered as in the SMILES, hydrogens last)

C1CCO[C@H]2[C@@H](CC1)CCC[C@H]1CSC[C@H]12

| bond | length (Å) |
| --- | --- |
| C1-C2 | 1.526 |
| C2-C3 | 1.520 |
| C3-O4 | 1.418 |
| O4-C5 | 1.425 |
| C5-C6 | 1.531 |
| C6-C7 | 1.541 |
| C7-C8 | 1.540 |
| C6-C9 | 1.535 |
| C9-C10 | 1.522 |
| C10-C11 | 1.522 |
| C11-C12 | 1.528 |
| C12-C13 | 1.528 |
| C13-S14 | 1.823 |
| S14-C15 | 1.820 |
| C15-C16 | 1.529 |
| C8-C1 | 1.534 |
| C16-C12 | 1.538 |
| C16-C5 | 1.555 |
| C1-H17 | 1.093 |
| C1-H18 | 1.093 |
| C2-H19 | 1.093 |
| C2-H20 | 1.091 |
| C3-H21 | 1.090 |
| C3-H22 | 1.097 |
| C5-H23 | 1.092 |
| C6-H24 | 1.096 |
| C7-H25 | 1.095 |
| C7-H26 | 1.092 |
| C8-H27 | 1.092 |
| C8-H28 | 1.087 |
| C9-H29 | 1.091 |
| C9-H30 | 1.093 |
| C10-H31 | 1.092 |
| C10-H32 | 1.095 |
| C11-H33 | 1.093 |
| C11-H34 | 1.092 |
| C12-H35 | 1.094 |
| C13-H36 | 1.088 |
| C13-H37 | 1.089 |
| C15-H38 | 1.088 |
| C15-H39 | 1.086 |
| C16-H40 | 1.095 |

| angle | value (degrees) |
| --- | --- |
| C2-C1-C8 | 117.0 |
| C1-C2-C3 | 115.6 |
| C2-C3-O4 | 114.3 |
| C3-O4-C5 | 114.9 |
| O4-C5-C6 | 107.4 |
| O4-C5-C16 | 111.9 |
| C6-C5-C16 | 116.7 |
| C5-C6-C7 | 111.0 |
| C5-C6-C9 | 113.0 |
| C7-C6-C9 | 110.1 |
| C6-C7-C8 | 116.0 |
| C7-C8-C1 | 115.9 |
| C6-C9-C10 | 115.8 |
| C9-C10-C11 | 114.7 |

NCCC(O)(O)B(O)O

| bond | length (Å) |
| --- | --- |
| N1-C2 | 1.462 |
| C2-C3 | 1.518 |
| C3-C4 | 1.517 |
| C4-O5 | 1.419 |
| C4-O6 | 1.426 |
| C4-B7 | 1.603 |
| B7-O8 | 1.355 |
| B7-O9 | 1.356 |
| N1-H10 | 1.011 |
| N1-H11 | 1.012 |
| C2-H12 | 1.092 |
| C2-H13 | 1.095 |
| C3-H14 | 1.089 |
| C3-H15 | 1.096 |
| O5-H16 | 0.960 |
| O6-H17 | 0.962 |
| O8-H18 | 0.960 |
| O9-H19 | 0.962 |

| angle | value (degrees) |
| --- | --- |
| N1-C2-C3 | 109.6 |
| C2-C3-C4 | 113.3 |
| C3-C4-O5 | 105.3 |
| C3-C4-O6 | 111.6 |
| C3-C4-B7 | 113.3 |
| O5-C4-O6 | 109.5 |
| O5-C4-B7 | 112.3 |
| O6-C4-B7 | 105.1 |
| C4-B7-O8 | 118.5 |
| C4-B7-O9 | 120.7 |
| O8-B7-O9 | 120.8 |

NCc1c(NC(=O)c2cccnc2)ccc2ccc(Cl)nc12

| bond | length (Å) |
| --- | --- |
| N1-C2 | 1.476 |
| C2-C3 | 1.506 |
| C3:C4 | 1.389 |
| C4-N5 | 1.401 |
| N5-C6 | 1.364 |
| C6=O7 | 1.219 |
| C6-C8 | 1.498 |
| C8:C9 | 1.392 |
| C9:C10 | 1.385 |
| C10:C11 | 1.391 |
| C11:N12 | 1.334 |
| N12:C13 | 1.335 |
| C4:C14 | 1.416 |
| C14:C15 | 1.368 |
| C15:C16 | 1.411 |
| C16:C17 | 1.414 |
| C17:C18 | 1.367 |
| C18:C19 | 1.414 |
| C19-Cl20 | 1.737 |
| C19:N21 | 1.296 |
| N21:C22 | 1.369 |
| C22:C3 | 1.419 |
| C13:C8 | 1.395 |
| C22:C16 | 1.417 |
| N1-H23 | 1.012 |
| N1-H24 | 1.013 |
| C2-H25 | 1.087 |
| C2-H26 | 1.093 |
| N5-H27 | 1.016 |
| C9-H28 | 1.081 |
| C10-H29 | 1.080 |
| C11-H30 | 1.082 |
| C13-H31 | 1.084 |
| C14-H32 | 1.077 |
| C15-H33 | 1.082 |
| C17-H34 | 1.082 |
| C18-H35 | 1.078 |

| angle | value (degrees) |
| --- | --- |
| N1-C2-C3 | 111.0 |
| C2-C3-C4 | 120.8 |
| C2-C3-C22 | 120.5 |
| C4-C3-C22 | 118.7 |
| C3-C4-N5 | 117.0 |
| C3-C4-C14 | 121.4 |
| N5-C4-C14 | 121.6 |
| C4-N5-C6 | 127.2 |
| N5-C6-O7 | 124.3 |
| N5-C6-C8 | 114.9 |
| O7-C6-C8 | 120.8 |
| C6-C8-C9 | 117.6 |
| C6-C8-C13 | 124.3 |
| C9-C8-C13 | 118.1 |

ON[C@H]1CC[C@H]2CNc3ccccc3[C@H]21

| bond | length (Å) |
| --- | --- |
| O1-N2 | 1.443 |
| N2-C3 | 1.447 |
| C3-C4 | 1.521 |
| C4-C5 | 1.528 |
| C5-C6 | 1.552 |
| C6-C7 | 1.517 |
| C7-N8 | 1.456 |
| N8-C9 | 1.398 |
| C9:C10 | 1.398 |
| C10:C11 | 1.385 |
| C11:C12 | 1.392 |
| C12:C13 | 1.389 |
| C13:C14 | 1.399 |
| C14-C15 | 1.513 |
| C15-C3 | 1.556 |
| C15-C6 | 1.550 |
| C14:C9 | 1.403 |
| O1-H16 | 0.959 |
| N2-H17 | 1.017 |
| C3-H18 | 1.093 |
| C4-H19 | 1.093 |
| C4-H20 | 1.088 |
| C5-H21 | 1.088 |
| C5-H22 | 1.090 |
| C6-H23 | 1.091 |
| C7-H24 | 1.098 |
| C7-H25 | 1.090 |
| N8-H26 | 1.008 |
| C10-H27 | 1.083 |
| C11-H28 | 1.081 |
| C12-H29 | 1.081 |
| C13-H30 | 1.082 |
| C15-H31 | 1.090 |

| angle | value (degrees) |
| --- | --- |
| O1-N2-C3 | 107.8 |
| N2-C3-C4 | 111.4 |
| N2-C3-C15 | 119.5 |
| C4-C3-C15 | 103.0 |
| C3-C4-C5 | 102.4 |
| C4-C5-C6 | 105.8 |
| C5-C6-C7 | 111.8 |
| C5-C6-C15 | 106.4 |
| C7-C6-C15 | 111.7 |
| C6-C7-N8 | 108.6 |
| C7-N8-C9 | 113.8 |
| N8-C9-C10 | 120.3 |
| N8-C9-C14 | 119.6 |
| C10-C9-C14 | 120.1 |

ON[C@H]1CC[C@H]2CNc3ccccc3[C@@H]21

| bond | length (Å) |
| --- | --- |
| O1-N2 | 1.441 |
| N2-C3 | 1.462 |
| C3-C4 | 1.557 |
| C4-C5 | 1.542 |
| C5-C6 | 1.521 |
| C6-C7 | 1.510 |
| C7-N8 | 1.455 |
| N8-C9 | 1.395 |
| C9:C10 | 1.399 |
| C10:C11 | 1.387 |
| C11:C12 | 1.391 |
| C12:C13 | 1.390 |
| C13:C14 | 1.393 |
| C14-C15 | 1.502 |
| C15-C3 | 1.527 |
| C15-C6 | 1.522 |
| C14:C9 | 1.407 |
| O1-H16 | 0.959 |
| N2-H17 | 1.015 |
| C3-H18 | 1.094 |
| C4-H19 | 1.090 |
| C4-H20 | 1.088 |
| C5-H21 | 1.089 |
| C5-H22 | 1.092 |
| C6-H23 | 1.097 |
| C7-H24 | 1.091 |
| C7-H25 | 1.099 |
| N8-H26 | 1.005 |
| C10-H27 | 1.083 |
| C11-H28 | 1.081 |
| C12-H29 | 1.080 |
| C13-H30 | 1.082 |
| C15-H31 | 1.098 |

| angle | value (degrees) |
| --- | --- |
| O1-N2-C3 | 108.3 |
| N2-C3-C4 | 115.7 |
| N2-C3-C15 | 112.9 |
| C4-C3-C15 | 104.3 |
| C3-C4-C5 | 106.2 |
| C4-C5-C6 | 102.7 |
| C5-C6-C7 | 119.5 |
| C5-C6-C15 | 102.1 |
| C7-C6-C15 | 109.4 |
| C6-C7-N8 | 107.3 |
| C7-N8-C9 | 120.7 |
| N8-C9-C10 | 119.1 |
| N8-C9-C14 | 121.7 |
| C10-C9-C14 | 119.1 |

CN[C@H]1C[C@H](CCO)CN1

| bond | length (Å) |
| --- | --- |
| C1-N2 | 1.453 |
| N2-C3 | 1.450 |
| C3-C4 | 1.540 |
| C4-C5 | 1.540 |
| C5-C6 | 1.534 |
| C6-C7 | 1.523 |
| C7-O8 | 1.412 |
| C5-C9 | 1.529 |
| C9-N10 | 1.465 |
| N10-C3 | 1.477 |
| C1-H11 | 1.098 |
| C1-H12 | 1.088 |
| C1-H13 | 1.090 |
| N2-H14 | 1.013 |
| C3-H15 | 1.091 |
| C4-H16 | 1.090 |
| C4-H17 | 1.088 |
| C5-H18 | 1.091 |
| C6-H19 | 1.095 |
| C6-H20 | 1.093 |
| C7-H21 | 1.097 |
| C7-H22 | 1.089 |
| O8-H23 | 0.973 |
| C9-H24 | 1.089 |
| C9-H25 | 1.097 |
| N10-H26 | 1.011 |

| angle | value (degrees) |
| --- | --- |
| C1-N2-C3 | 114.4 |
| N2-C3-C4 | 110.2 |
| N2-C3-N10 | 116.6 |
| C4-C3-N10 | 103.6 |
| C3-C4-C5 | 106.9 |
| C4-C5-C6 | 113.8 |
| C4-C5-C9 | 102.0 |
| C6-C5-C9 | 114.8 |
| C5-C6-C7 | 117.6 |
| C6-C7-O8 | 114.0 |
| C5-C9-N10 | 102.5 |
| C9-N10-C3 | 107.2 |